Calculated effects of one substituent (isolated molecules, 298.15 K, ±3 kJ/mol)

Bond dissociation enthalpy

substituent: molecule; product; bond dissociation enthalpy (kJ/mol)
tert-butyl: Cc1ccc2ccc(C(C)(C)C)cc2n1; Cc1ccc2c[c]c(C(C)(C)C)cc2n1 + [H]; 464
dimethylamino: Cc1ccc2ccc(N(C)C)cc2n1; Cc1ccc2c[c]c(N(C)C)cc2n1 + [H]; 465
isopropyl: Cc1ccc2ccc(C(C)C)cc2n1; Cc1ccc2c[c]c(C(C)C)cc2n1 + [H]; 470
cyclopropyl: Cc1ccc2ccc(C3CC3)cc2n1; Cc1ccc2c[c]c(C3CC3)cc2n1 + [H]; 470
carbamoyl: Cc1ccc2ccc(C(N)=O)cc2n1; Cc1ccc2c[c]c(C(N)=O)cc2n1 + [H]; 470
vinyl: C=Cc1ccc2ccc(C)nc2c1; C=Cc1[c]cc2ccc(C)nc2c1 + [H]; 470
phenyl: Cc1ccc2ccc(-c3ccccc3)cc2n1; Cc1ccc2c[c]c(-c3ccccc3)cc2n1 + [H]; 472
ethyl: CCc1ccc2ccc(C)nc2c1; CCc1[c]cc2ccc(C)nc2c1 + [H]; 472
methyl: Cc1ccc2ccc(C)nc2c1; Cc1[c]cc2ccc(C)nc2c1 + [H]; 472
aminomethyl: Cc1ccc2ccc(CN)cc2n1; Cc1ccc2c[c]c(CN)cc2n1 + [H]; 472
H: Cc1ccc2ccccc2n1; Cc1ccc2c[c]ccc2n1 + [H]; 473
benzyl: Cc1ccc2ccc(Cc3ccccc3)cc2n1; Cc1ccc2c[c]c(Cc3ccccc3)cc2n1 + [H]; 474
amino: Cc1ccc2ccc(N)cc2n1; Cc1ccc2c[c]c(N)cc2n1 + [H]; 474
mercapto: Cc1ccc2ccc(S)cc2n1; Cc1ccc2c[c]c(S)cc2n1 + [H]; 474
acetamido: CC(=O)Nc1ccc2ccc(C)nc2c1; CC(=O)Nc1[c]cc2ccc(C)nc2c1 + [H]; 474
acetyl: CC(=O)c1ccc2ccc(C)nc2c1; CC(=O)c1[c]cc2ccc(C)nc2c1 + [H]; 475
methylthio: CSc1ccc2ccc(C)nc2c1; CSc1[c]cc2ccc(C)nc2c1 + [H]; 475
hydroxymethyl: Cc1ccc2ccc(CO)cc2n1; Cc1ccc2c[c]c(CO)cc2n1 + [H]; 476
acetoxy: CC(=O)Oc1ccc2ccc(C)nc2c1; CC(=O)Oc1[c]cc2ccc(C)nc2c1 + [H]; 478
ethynyl: C#Cc1ccc2ccc(C)nc2c1; C#Cc1[c]cc2ccc(C)nc2c1 + [H]; 478
hydroxy: Cc1ccc2ccc(O)cc2n1; Cc1ccc2c[c]c(O)cc2n1 + [H]; 478
bromo: Cc1ccc2ccc(Br)cc2n1; Cc1ccc2c[c]c(Br)cc2n1 + [H]; 479
methoxycarbonyl: COC(=O)c1ccc2ccc(C)nc2c1; COC(=O)c1[c]cc2ccc(C)nc2c1 + [H]; 479
trifluoromethyl: Cc1ccc2ccc(C(F)(F)F)cc2n1; Cc1ccc2c[c]c(C(F)(F)F)cc2n1 + [H]; 479
methoxy: COc1ccc2ccc(C)nc2c1; COc1[c]cc2ccc(C)nc2c1 + [H]; 479
carboxy: Cc1ccc2ccc(C(=O)O)cc2n1; Cc1ccc2c[c]c(C(=O)O)cc2n1 + [H]; 480
methylsulfonyl: Cc1ccc2ccc(S(C)(=O)=O)cc2n1; Cc1ccc2c[c]c(S(C)(=O)=O)cc2n1 + [H]; 480
chloro: Cc1ccc2ccc(Cl)cc2n1; Cc1ccc2c[c]c(Cl)cc2n1 + [H]; 480
cyano: Cc1ccc2ccc(C#N)cc2n1; Cc1ccc2c[c]c(C#N)cc2n1 + [H]; 481
formyl: Cc1ccc2ccc(C=O)cc2n1; Cc1ccc2c[c]c(C=O)cc2n1 + [H]; 481
fluoro: Cc1ccc2ccc(F)cc2n1; Cc1ccc2c[c]c(F)cc2n1 + [H]; 483
nitro: Cc1ccc2ccc([N+](=O)[O-])cc2n1; Cc1ccc2c[c]c([N+](=O)[O-])cc2n1 + [H]; 485

Imine formation with methylamine with CN

substituent: molecule; product; reaction enthalpy (kJ/mol)
carboxy: COC(=O)c1cccc(C(=O)CC(=O)O)c1; CN=C(CC(=O)O)c1cccc(C(=O)OC)c1 + O; -8
methylsulfonyl: COC(=O)c1cccc(C(=O)CS(C)(=O)=O)c1; CN=C(CS(C)(=O)=O)c1cccc(C(=O)OC)c1 + O; -7
nitro: COC(=O)c1cccc(C(=O)C[N+](=O)[O-])c1; CN=C(C[N+](=O)[O-])c1cccc(C(=O)OC)c1 + O; -7
bromo: COC(=O)c1cccc(C(=O)CBr)c1; CN=C(CBr)c1cccc(C(=O)OC)c1 + O; -7
chloro: COC(=O)c1cccc(C(=O)CCl)c1; CN=C(CCl)c1cccc(C(=O)OC)c1 + O; -6
trifluoromethyl: COC(=O)c1cccc(C(=O)CC(F)(F)F)c1; CN=C(CC(F)(F)F)c1cccc(C(=O)OC)c1 + O; -5
cyano: COC(=O)c1cccc(C(=O)CC#N)c1; CN=C(CC#N)c1cccc(C(=O)OC)c1 + O; -4
vinyl: C=CCC(=O)c1cccc(C(=O)OC)c1; C=CCC(=NC)c1cccc(C(=O)OC)c1 + O; -4
methoxycarbonyl: COC(=O)CC(=O)c1cccc(C(=O)OC)c1; CN=C(CC(=O)OC)c1cccc(C(=O)OC)c1 + O; -4
ethynyl: C#CCC(=O)c1cccc(C(=O)OC)c1; C#CCC(=NC)c1cccc(C(=O)OC)c1 + O; -3
carbamoyl: COC(=O)c1cccc(C(=O)CC(N)=O)c1; CN=C(CC(N)=O)c1cccc(C(=O)OC)c1 + O; -2
methoxy: COCC(=O)c1cccc(C(=O)OC)c1; CN=C(COC)c1cccc(C(=O)OC)c1 + O; -1
hydroxy: COC(=O)c1cccc(C(=O)CO)c1; CN=C(CO)c1cccc(C(=O)OC)c1 + O; -1
fluoro: COC(=O)c1cccc(C(=O)CF)c1; CN=C(CF)c1cccc(C(=O)OC)c1 + O; -1
dimethylamino: COC(=O)c1cccc(C(=O)CN(C)C)c1; CN=C(CN(C)C)c1cccc(C(=O)OC)c1 + O; -1
mercapto: COC(=O)c1cccc(C(=O)CS)c1; CN=C(CS)c1cccc(C(=O)OC)c1 + O; -1
isopropyl: COC(=O)c1cccc(C(=O)CC(C)C)c1; CN=C(CC(C)C)c1cccc(C(=O)OC)c1 + O; -1
H: COC(=O)c1cccc(C(C)=O)c1; CN=C(C)c1cccc(C(=O)OC)c1 + O; 0
acetoxy: COC(=O)c1cccc(C(=O)COC(C)=O)c1; CN=C(COC(C)=O)c1cccc(C(=O)OC)c1 + O; 0
ethyl: CCCC(=O)c1cccc(C(=O)OC)c1; CCCC(=NC)c1cccc(C(=O)OC)c1 + O; 1
cyclopropyl: COC(=O)c1cccc(C(=O)CC2CC2)c1; CN=C(CC1CC1)c1cccc(C(=O)OC)c1 + O; 1
hydroxymethyl: COC(=O)c1cccc(C(=O)CCO)c1; CN=C(CCO)c1cccc(C(=O)OC)c1 + O; 1
acetamido: COC(=O)c1cccc(C(=O)CNC(C)=O)c1; CN=C(CNC(C)=O)c1cccc(C(=O)OC)c1 + O; 2
methylthio: COC(=O)c1cccc(C(=O)CSC)c1; CN=C(CSC)c1cccc(C(=O)OC)c1 + O; 2
methyl: CCC(=O)c1cccc(C(=O)OC)c1; CCC(=NC)c1cccc(C(=O)OC)c1 + O; 3
amino: COC(=O)c1cccc(C(=O)CN)c1; CN=C(CN)c1cccc(C(=O)OC)c1 + O; 4
aminomethyl: COC(=O)c1cccc(C(=O)CCN)c1; CN=C(CCN)c1cccc(C(=O)OC)c1 + O; 9